## Calculated enthalpies of isomers (isolated molecules, 298.15 K)

### C8H12 (±0.18 kcal/mol)

isomer	enthalpy above the lowest of these (kcal/mol)
C#CC/C(C)=C\CC	0.3
C#CC/C(C)=C/CC	0.0

### C13H18O3Si (±0.3 kcal/mol)

isomer	enthalpy above the lowest of these (kcal/mol)
C[Si](C)(C)[C@H]1C(=O)OC[C@H]1Oc1ccccc1	0.2
C[Si](C)(C)[C@H]1C(=O)OC[C@@H]1Oc1ccccc1	0.0

### C13H13NO2 (±0.3 kcal/mol)

isomer	enthalpy above the lowest of these (kcal/mol)
C=C/C=C(\C(C)=O)C(=O)c1ccc(N)cc1	1.7
C=C/C=C(/C(C)=O)C(=O)c1ccc(N)cc1	0.0

### C6H9BO3S (±0.2 kcal/mol)

isomer	enthalpy above the lowest of these (kcal/mol)
C=C/C=C(/SC)C(=O)B(O)O	2.4
C=C/C=C(\SC)C(=O)B(O)O	0.0

### C8H16N2O2 (±0.2 kcal/mol)

isomer	enthalpy above the lowest of these (kcal/mol)
CC(C)(C)/C=N\OC(=O)CCN	2.6
CC(C)(C)/C=N/OC(=O)CCN	0.0

### C13H16O3 (±0.7 kcal/mol)

isomer	enthalpy above the lowest of these (kcal/mol)
C=C[C@H](CC(C)=O)OC/C=C/c1ccco1	2.9
CC#CC[C@H](O)[C@H](O)c1ccc(OC)cc1	0.0

### C7H9NO2 (±0.5 kcal/mol)

isomer	enthalpy above the lowest of these (kcal/mol)
C#CC[C@H]1NC(=O)[C@@H]1CO	43.4
CC#CCC(O)(O)CC#N	29.9
CC#CC(=O)CCC(N)=O	18.8
CCCC(=O)/C=C(\O)C#N	7.4
C=CC[C@H](CC#N)C(=O)O	0.0

### C9H14ClN (±0.2 kcal/mol)

isomer	enthalpy above the lowest of these (kcal/mol)
C=CC[C@H](C=C)N/C=C/CCl	0.1
C=CC[C@H](C=C)N/C=C\CCl	0.0